# Computed enthalpies of homolysis of C#Cc1ncc(C(N)=O)cn1 (isolated molecules, 298.15 K, from a machine-learned potential, ±0.5 kcal/mol)

bond: radicals formed | enthalpy of homolysis (kcal/mol)
C-N: C#Cc1ncc([C]=O)cn1 + amino radical ([NH2]) | 99.2
C-C: C#Cc1nc[c]cn1 + N[C]=O | 101.1
C-H: C#Cc1n[c]c(C(N)=O)cn1 + hydrogen atom ([H]) | 109.1
N-H: C#Cc1ncc(C([NH])=O)cn1 + hydrogen atom ([H]) | 111.2
C-C: [C]#C + NC(=O)c1cn[c]nc1 | 133.3
C-H: [C]#Cc1ncc(C(N)=O)cn1 + hydrogen atom ([H]) | 134.1